## Conformers, computed (isolated molecules, atoms numbered as in the SMILES, hydrogens last, ±0.004 eV)

### CO[C@H]1OC[C@@H](C(C)(C)C)[C@H]1NC(C)=O

conformer,shape,energy above the lowest (eV)
1,C1-O2-C3-O4 65°; C5-C6-C7-C8 67°; C6-C11-N12-C13 -106°; C11-N12-C13-C14 -173°,0.000
2,C1-O2-C3-O4 65°; C5-C6-C7-C8 67°; C6-C11-N12-C13 -106°; C11-N12-C13-C14 -171°,0.008
3,C1-O2-C3-O4 65°; C5-C6-C7-C8 63°; C6-C11-N12-C13 -111°; C11-N12-C13-C14 -166°,0.071
4,C1-O2-C3-O4 63°; C5-C6-C7-C8 179°; C6-C11-N12-C13 -82°; C11-N12-C13-C14 -179°,0.095
5,C1-O2-C3-O4 67°; C5-C6-C7-C8 66°; C6-C11-N12-C13 -99°; C11-N12-C13-C14 0°,0.135

### CO[C@H]1OC[C@@H](C(C)(C)C)[C@@H]1NC(C)=O

conformer,shape,energy above the lowest (eV)
1,C1-O2-C3-O4 67°; C5-C6-C7-C8 -175°; C6-C11-N12-C13 169°; C11-N12-C13-C14 177°,0.000
2,C1-O2-C3-O4 67°; C5-C6-C7-C8 64°; C6-C11-N12-C13 164°; C11-N12-C13-C14 180°,0.001
3,C1-O2-C3-O4 161°; C5-C6-C7-C8 -57°; C6-C11-N12-C13 158°; C11-N12-C13-C14 179°,0.056
4,C1-O2-C3-O4 64°; C5-C6-C7-C8 -176°; C6-C11-N12-C13 163°; C11-N12-C13-C14 -11°,0.086
5,C1-O2-C3-O4 66°; C5-C6-C7-C8 -175°; C6-C11-N12-C13 -61°; C11-N12-C13-C14 178°,0.106

### C[C@H]1CC[C@H](C)S[C@]2(Br)COS[C@H]2C1

conformer,shape,energy above the lowest (eV)
1,differs in other angles,0.000
2,differs in other angles,0.057
3,differs in other angles,0.099

### C[C@H]1CC[C@H](C)S[C@@]2(Br)COS[C@H]2C1

conformer,shape,energy above the lowest (eV)
1,differs in other angles,0.000
2,differs in other angles,0.118
3,differs in other angles,0.167
4,differs in other angles,0.230
5,differs in other angles,0.244

### COc1ccc([C@H]2CN2[N+](=O)[O-])cc1

conformer,shape,energy above the lowest (eV)
1,C1-O2-C3-C4 0°; C5-C6-C7-C8 -57°; C8-N9-N10-O11 54°,0.000
2,C1-O2-C3-C4 179°; C5-C6-C7-C8 86°; C8-N9-N10-O11 52°,0.016
3,C1-O2-C3-C4 -180°; C5-C6-C7-C8 66°; C8-N9-N10-O11 52°,0.023
4,C1-O2-C3-C4 179°; C5-C6-C7-C8 -118°; C8-N9-N10-O11 -131°,0.028
5,C1-O2-C3-C4 1°; C5-C6-C7-C8 177°; C8-N9-N10-O11 -37°,0.038

### N#C[SiH2]CC(F)(F)F

conformer,shape,energy above the lowest (eV)
1,C2-Si3-C4-C5 -180°; Si3-C4-C5-F6 60°,0.000
2,C2-Si3-C4-C5 -65°; Si3-C4-C5-F6 -57°,0.028